Calculated reaction energies (gas phase, 298.15 K, ±0.7 kcal/mol)

reaction	type	reaction enthalpy (kcal/mol)	ΔG (kcal/mol)
CC(=O)NCC=NCN(C)C + C -> CC + CN(C)CN=CCNC=O	exchange of groups with methane	8.9	8.5
CC(=O)NCC=NCN(C)C + [H][H] -> CC(=O)NCCNCN(C)C	hydrogenation of the C=N bond	-19.5	-10.7
CC(=O)NCC=NCN(C)C + ClCl -> CC(=O)NCC=NC(Cl)N(C)C + Cl	chlorination of a saturated carbon	-33.0	-32.5
CC(=O)NCC=NCN(C)C + ClCl -> CC(=O)NCC=NCN(C)CCl + Cl	chlorination of a saturated carbon	-30.9	-30.5